Geometry of CC(=O)O[P@H]CC(F)(F)F, C4H6F3O2P, calculated (gas phase, Å, at the energy minimum):

16
CC(=O)O[P@H]CC(F)(F)F C4H6F3O2P
C -1.7278 0.4236 -1.0647
H 2.9634 0.8693 1.3936
C 1.4928 -0.3607 0.4739
H 2.3945 1.4398 -0.1691
C 2.6737 0.5516 0.3949
P -0.8658 -0.8106 1.3882
C -1.6287 -0.8621 -0.2902
F -0.5251 0.8852 -1.4300
H -2.6430 -1.2378 -0.1426
H -1.0850 -1.5819 -0.8983
F -2.4340 0.2494 -2.1910
H -1.6491 0.2597 1.8642
H 3.4934 0.0409 -0.0966
F -2.3335 1.3947 -0.3725
O 1.4064 -1.4584 -0.0150
O 0.4677 0.1972 1.1552

Rotational constants (GHz): 1.820, 0.789, 0.690